## Computed bonds broken and formed (gas phase, 298.15 K, bond dissociation enthalpies in kJ/mol, from a machine-learned potential, ±1.9 kJ/mol)

C=NCC(C)=O + ClCl → CC(=O)Cl + C=NCCl; broken C-C in C=NCC(C)=O 294.3, Cl-Cl in ClCl 242.0; formed C-Cl in CC(=O)Cl 352.4, C-Cl in C=NCCl 294.9; ΔH 536.3 - 647.3 = -111.0 kJ/mol